Computed bond lengths and angles (isolated molecules, atoms numbered as in the SMILES, hydrogens last)

OB(O)[C@@H]1CC[C@H]1c1ccc(C(F)(F)F)cc1:

bond     length (Å)
O1-B2    1.367
B2-O3    1.364
B2-C4    1.572
C4-C5    1.551
C5-C6    1.541
C6-C7    1.545
C7-C8    1.499
C8:C9    1.395
C9:C10   1.389
C10:C11  1.390
C11-C12  1.497
C12-F13  1.343
C12-F14  1.338
C12-F15  1.338
C11:C16  1.390
C16:C17  1.388
C7-C4    1.566
C17:C8   1.395

angle      value (degrees)
O1-B2-O3   117.4
O1-B2-C4   123.4
O3-B2-C4   119.2
B2-C4-C5   120.7
B2-C4-C7   119.2
C5-C4-C7   87.4
C4-C5-C6   89.0
C5-C6-C7   88.5
C6-C7-C8   118.7
C6-C7-C4   88.4
C8-C7-C4   119.7
C7-C8-C9   121.2
C7-C8-C17  120.0
C9-C8-C17  118.8

OCC/N=C/C=C/Cc1ccccc1:

bond     length (Å)
O1-C2    1.412
C2-C3    1.518
C3-N4    1.451
N4=C5    1.274
C5-C6    1.454
C6=C7    1.338
C7-C8    1.502
C8-C9    1.503
C9:C10   1.394
C10:C11  1.390
C11:C12  1.391
C12:C13  1.390
C13:C14  1.390
C14:C9   1.394

angle        value (degrees)
O1-C2-C3     110.9
C2-C3-N4     108.4
C3-N4-C5     117.4
N4-C5-C6     122.1
C5-C6-C7     121.2
C6-C7-C8     126.0
C7-C8-C9     114.3
C8-C9-C10    120.6
C8-C9-C14    120.6
C10-C9-C14   118.8
C9-C10-C11   120.7
C10-C11-C12  120.1
C11-C12-C13  119.7
C12-C13-C14  120.1

OCC/N=C/C=C\Cc1ccccc1:

bond     length (Å)
O1-C2    1.412
C2-C3    1.519
C3-N4    1.451
N4=C5    1.275
C5-C6    1.455
C6=C7    1.341
C7-C8    1.499
C8-C9    1.512
C9:C10   1.396
C10:C11  1.389
C11:C12  1.392
C12:C13  1.389
C13:C14  1.392
C14:C9   1.392

angle        value (degrees)
O1-C2-C3     110.9
C2-C3-N4     108.3
C3-N4-C5     117.8
N4-C5-C6     120.6
C5-C6-C7     125.6
C6-C7-C8     127.4
C7-C8-C9     111.5
C8-C9-C10    120.1
C8-C9-C14    121.1
C10-C9-C14   118.8
C9-C10-C11   120.7
C10-C11-C12  120.1
C11-C12-C13  119.6
C12-C13-C14  120.1

OCC/N=C\C=C/Cc1ccccc1:

bond     length (Å)
O1-C2    1.412
C2-C3    1.516
C3-N4    1.459
N4=C5    1.278
C5-C6    1.461
C6=C7    1.343
C7-C8    1.499
C8-C9    1.512
C9:C10   1.392
C10:C11  1.392
C11:C12  1.389
C12:C13  1.392
C13:C14  1.389
C14:C9   1.396

angle        value (degrees)
O1-C2-C3     110.7
C2-C3-N4     107.5
C3-N4-C5     119.6
N4-C5-C6     127.0
C5-C6-C7     124.8
C6-C7-C8     127.4
C7-C8-C9     111.2
C8-C9-C10    121.2
C8-C9-C14    120.0
C10-C9-C14   118.9
C9-C10-C11   120.7
C10-C11-C12  120.1
C11-C12-C13  119.7
C12-C13-C14  120.1

CC(C)(C)[C@@H]1[C@@H](F)[C@@H](S)[C@@H](O[C@@H]2C[C@@H]3CCCC[C@H]32)[C@@H]1/C=N\O:

bond     length (Å)
C1-C2    1.529
C2-C3    1.530
C2-C4    1.533
C2-C5    1.547
C5-C6    1.539
C6-F7    1.387
C6-C8    1.522
C8-S9    1.816
C8-C10   1.530
C10-O11  1.401
O11-C12  1.409
C12-C13  1.543
C13-C14  1.543
C14-C15  1.509
C15-C16  1.539
C16-C17  1.538
C17-C18  1.540
C18-C19  1.509
C10-C20  1.527
C20-C21  1.495
C21=N22  1.276
N22-O23  1.403
C20-C5   1.570
C19-C12  1.544
C19-C14  1.530

angle      value (degrees)
C1-C2-C3   109.4
C1-C2-C4   107.3
C1-C2-C5   110.0
C3-C2-C4   108.4
C3-C2-C5   112.9
C4-C2-C5   108.6
C2-C5-C6   112.6
C2-C5-C20  120.4
C6-C5-C20  103.4
C5-C6-F7   111.8
C5-C6-C8   107.9
F7-C6-C8   112.2
C6-C8-S9   113.5
C6-C8-C10  99.8

FC(F)CC[C@@H](Cl)[C@@H]1CO1:

bond    length (Å)
F1-C2   1.362
C2-F3   1.361
C2-C4   1.503
C4-C5   1.521
C5-C6   1.515
C6-Cl7  1.798
C6-C8   1.499
C8-C9   1.456
C9-O10  1.435
O10-C8  1.426

angle      value (degrees)
F1-C2-F3   106.7
F1-C2-C4   110.6
F3-C2-C4   110.5
C2-C4-C5   112.6
C4-C5-C6   112.8
C5-C6-Cl7  110.8
C5-C6-C8   112.0
Cl7-C6-C8  107.5
C6-C8-C9   120.7
C6-C8-O10  114.2
C9-C8-O10  59.7
C8-C9-O10  59.1
C9-O10-C8  61.2